# Geometry and vibrations of CC(=O)OCC(=O)/N=C\c1ccco1, C9H9NO4, calculated (isolated molecules, Å, at the energy minimum)

23
CC(=O)OCC(=O)/N=C\c1ccco1
C 3.900 -0.730 0.109
C 2.529 -0.322 -0.327
O 1.609 -1.067 -0.547
O 2.439 1.019 -0.443
C 1.132 1.519 -0.654
C 0.322 1.467 0.632
O 0.734 0.965 1.647
N -0.875 2.175 0.541
C -2.013 1.624 0.375
C -2.313 0.221 0.202
C -1.588 -0.937 0.146
C -2.531 -1.981 -0.067
C -3.752 -1.387 -0.120
O -3.645 -0.051 0.039
H 4.656 -0.131 -0.391
H 4.046 -1.785 -0.089
H 3.977 -0.547 1.180
H 0.609 0.954 -1.427
H 1.242 2.552 -0.971
H -2.883 2.275 0.352
H -0.520 -1.037 0.234
H -2.326 -3.032 -0.164
H -4.748 -1.766 -0.258

Frequencies (harmonic, cm-1): 36, 49, 71, 79, 90, 102, 130, 155, 226, 280, 302, 334, 414, 465, 536, 592, 603, 607, 626, 676, 696, 773, 784, 857, 867, 876, 901, 914, 962, 978, 1012, 1052, 1063, 1071, 1106, 1119, 1162, 1179, 1235, 1279, 1294, 1303, 1392, 1404, 1413, 1452, 1466, 1482, 1488, 1511, 1614, 1703, 1775, 1803, 3067, 3069, 3134, 3146, 3148, 3183, 3259, 3270, 3292
Zero-point energy: 108.5 kcal/mol
Entropy at 298.15 K (vibrations below 60 cm^-1 counted as 60): 485.2 J/(mol K)
Rotational constants (GHz): 1.348, 0.425, 0.350